## Conformers of O=C1O[C@H](Cl)C[C@@H]1[N+](=O)[O-], calculated (gas phase, atoms numbered as in the SMILES, hydrogens last, ±0.4 kJ/mol)

conformer,shape,ΔE (kJ/mol)
1,C6-C7-N8-O9 135°,0.00
2,C6-C7-N8-O9 -68°,1.83

14
O=C1O[C@H](Cl)C[C@@H]1[N+](=O)[O-] conformer 1, 0.00 kJ/mol
O 0.0640 -2.5164 -0.1468
C -0.0776 -1.3927 0.2067
O -1.0071 -0.9957 1.1141
C -0.9678 0.4125 1.3096
Cl -2.6155 1.0331 1.3749
C -0.1745 0.9893 0.1415
C 0.7338 -0.1673 -0.2147
N 1.0500 -0.2663 -1.6720
O 2.2120 -0.4771 -1.9686
O 0.1180 -0.1429 -2.4478
H -0.5241 0.6131 2.2804
H -0.8486 1.1792 -0.6909
H 0.3478 1.9013 0.4115
H 1.6896 -0.1701 0.3021

14
O=C1O[C@H](Cl)C[C@@H]1[N+](=O)[O-] conformer 2, 1.83 kJ/mol
O -2.5455 0.4253 0.3250
C -1.4111 0.0848 0.4051
O -0.7977 -0.2112 1.5804
C 0.5752 -0.4897 1.4124
Cl 1.5469 0.8507 2.0513
C 0.8053 -0.7245 -0.0860
C -0.4373 -0.1535 -0.7485
N -0.1605 1.1533 -1.4221
O 0.0988 2.0966 -0.6946
O -0.1844 1.1645 -2.6399
H 0.8112 -1.3508 2.0254
H 0.8589 -1.7936 -0.2781
H 1.7243 -0.2606 -0.4287
H -0.8841 -0.7914 -1.5016